# Geometry, calculated (isolated molecules, Å, at the energy minimum)

15
C4H9FS
H -2.266 -1.620 -0.682
H 1.219 1.753 0.008
S -2.515 -0.728 0.282
C 0.206 -0.135 -0.177
H 0.607 0.078 1.919
F 0.229 -1.191 -1.106
C 0.616 -0.705 1.161
H 0.889 1.265 -1.662
C 1.185 0.907 -0.677
H 1.623 -1.112 1.092
H -1.420 0.820 -1.190
C -1.209 0.429 -0.196
H -0.069 -1.491 1.466
H 2.181 0.475 -0.748
H -1.275 1.255 0.511
SMILES: CC(C)(F)CS